# Effects of one substituent, computed (gas phase, 298.15 K, ±2 kJ/mol)

## Bond dissociation enthalpy

substituent: molecule | product | bond dissociation enthalpy (kJ/mol)
- H: COC(C)(OC)P(C)C | [CH2]OC(C)(OC)P(C)C + [H] | 402
- oxiranyl: COC(CC1CO1)(OC)P(C)C | [CH2]OC(CC1CO1)(OC)P(C)C + [H] | 402
- silyl: COC(C[SiH3])(OC)P(C)C | [CH2]OC(C[SiH3])(OC)P(C)C + [H] | 403
- hydroxy: COC(CO)(OC)P(C)C | [CH2]OC(CO)(OC)P(C)C + [H] | 406
- methoxy: COCC(OC)(OC)P(C)C | [CH2]OC(COC)(OC)P(C)C + [H] | 408

## Hydrogenation of the C=C bond with [H][H]

- methylsulfonyl: CS(=O)(=O)C1=CC(=O)OC1=O | CS(=O)(=O)C1CC(=O)OC1=O | -142
- formyl: O=CC1=CC(=O)OC1=O | O=CC1CC(=O)OC1=O | -124
- 2-oxopropyl: CC(=O)CC1=CC(=O)OC1=O | CC(=O)CC1CC(=O)OC1=O | -116
- ethyl: CCC1=CC(=O)OC1=O | CCC1CC(=O)OC1=O | -104
- phenoxy: O=C1C=C(Oc2ccccc2)C(=O)O1 | O=C1CC(Oc2ccccc2)C(=O)O1 | -94

## Oxidation of the sulfur atom with hydrogen peroxide with OO

substituent: molecule | product | reaction enthalpy (kJ/mol)
- methyl: CCSCF | CCS(=O)CF + O | -200
- methoxycarbonyl: COC(=O)CSCF | COC(=O)CS(=O)CF + O | -192
- cyano: N#CCSCF | N#CCS(=O)CF + O | -192
- acetoxy: CC(=O)OCSCF | CC(=O)OCS(=O)CF + O | -181
- nitro: O=[N+]([O-])CSCF | O=[N+]([O-])CS(=O)CF + O | -179